Enthalpies of homolysis (calculated, isolated molecules, 298.15 K, ±2 kJ/mol):

C=CC=C(CC(=O)O)C(=O)C(F)(F)F:

bond,radicals formed,enthalpy of homolysis (kJ/mol)
C-C,[CH2]C(=CC=C)C(=O)C(F)(F)F + O=[C]O,322
C-H,C=CC=C([CH]C(=O)O)C(=O)C(F)(F)F + [H],348
C-C,C=CC=C([C]=O)CC(=O)O + F[C](F)F,352
C-H,C=[C]C=C(CC(=O)O)C(=O)C(F)(F)F + [H],401
C-C,C=CC=[C]C(=O)C(F)(F)F + [CH2]C(=O)O,411
C-C,C=CC=[C]CC(=O)O + O=[C]C(F)(F)F,417
C-H,C=C[C]=C(CC(=O)O)C(=O)C(F)(F)F + [H],424
C-O,C=CC=C(C[C]=O)C(=O)C(F)(F)F + [OH],457
O-H,C=CC=C(CC([O])=O)C(=O)C(F)(F)F + [H],461
C-H,[CH]=CC=C(CC(=O)O)C(=O)C(F)(F)F + [H],473
C-C,[CH]=C + [CH]=C(CC(=O)O)C(=O)C(F)(F)F,489
C-F,C=CC=C(CC(=O)O)C(=O)[C](F)F + [F],495

C=C(C=CC1CCC1)Oc1ccccc1:

bond,radicals formed,enthalpy of homolysis (kJ/mol)
C-O,C=[C]C=CC1CCC1 + [O]c1ccccc1,301
C-O,C=C([O])C=CC1CCC1 + [c]1ccccc1,330
C-H,C=C(C=C[C]1CCC1)Oc1ccccc1 + [H],335
C-H,C=C(C=CC1[CH]CC1)Oc1ccccc1 + [H],419
C-H,C=C(C=CC1C[CH]C1)Oc1ccccc1 + [H],421
C-C,[CH]=CC(=C)Oc1ccccc1 + [CH]1CCC1,433
C-H,C=C([C]=CC1CCC1)Oc1ccccc1 + [H],437
C-H,C=C(C=[C]C1CCC1)Oc1ccccc1 + [H],452
C-H,C=C(C=CC1CCC1)Oc1c[c]ccc1 + [H],472
C-H,C=C(C=CC1CCC1)Oc1cc[c]cc1 + [H],474
C-H,C=C(C=CC1CCC1)Oc1[c]cccc1 + [H],478
C-H,[CH]=C(C=CC1CCC1)Oc1ccccc1 + [H],480
C-C,C=[C]Oc1ccccc1 + [CH]=CC1CCC1,481

CC(C)(CN)C[N+](=O)[O-]:

bond,radicals formed,enthalpy of homolysis (kJ/mol)
C-N,[CH2]C(C)(C)CN + O=[N+][O-],269
C-C,C[C](C)C[N+](=O)[O-] + [CH2]N,337
C-C,[CH3] + C[C](CN)C[N+](=O)[O-],370
C-N,[CH2]C(C)(C)C[N+](=O)[O-] + [NH2],370
C-C,C[C](C)CN + [CH2][N+](=O)[O-],379
C-H,CC(C)([CH]N)C[N+](=O)[O-] + [H],397
C-H,CC(C)([CH][N+](=O)[O-])CN + [H],415
N-H,CC(C)(C[NH])C[N+](=O)[O-] + [H],419
C-H,[CH2]C(C)(CN)C[N+](=O)[O-] + [H],429

CSC=CC(C)O:

bond,radicals formed,enthalpy of homolysis (kJ/mol)
C-S,[CH3] + CC(O)C=C[S],282
C-C,CSC=C[CH]O + [CH3],295
C-H,CSC=C[C](C)O + [H],323
C-O,C[CH]C=CSC + [OH],329
C-S,C[S] + [CH]=CC(C)O,356
C-H,[CH2]SC=CC(C)O + [H],393
C-C,[CH]=CSC + C[CH]O,410
C-H,[CH2]C(O)C=CSC + [H],429
C-H,CS[C]=CC(C)O + [H],431
O-H,CSC=CC(C)[O] + [H],446
C-H,CSC=[C]C(C)O + [H],458

C(#Cc1ccc[nH]1)COC1CCNCCCS1:

bond,radicals formed,enthalpy of homolysis (kJ/mol)
C-O,[CH2]C#Cc1ccc[nH]1 + [O]C1CCNCCCS1,276
C-H,C(#Cc1ccc[nH]1)[CH]OC1CCNCCCS1 + [H],348
C-O,[O]CC#Cc1ccc[nH]1 + [CH]1CCNCCCS1,358
C-H,C(#Cc1ccc[nH]1)COC1CCN[CH]CCS1 + [H],374
C-H,C(#Cc1ccc[nH]1)CO[C]1CCNCCCS1 + [H],382
N-H,C(#CC1=CC=C[N]1)COC1CCNCCCS1 + [H],386
N-H,C(#Cc1ccc[nH]1)COC1CC[N]CCCS1 + [H],388
C-H,C(#Cc1ccc[nH]1)COC1CCNCC[CH]S1 + [H],394
C-H,C(#Cc1ccc[nH]1)COC1C[CH]NCCCS1 + [H],396
C-H,C(#Cc1ccc[nH]1)COC1CCNC[CH]CS1 + [H],399
C-H,C(#Cc1ccc[nH]1)COC1[CH]CNCCCS1 + [H],403
C-C,[C]#Cc1ccc[nH]1 + [CH2]OC1CCNCCCS1,458
C-H,C(#Cc1c[c]c[nH]1)COC1CCNCCCS1 + [H],500
C-H,C(#Cc1cc[c][nH]1)COC1CCNCCCS1 + [H],501
C-H,C(#Cc1[c]cc[nH]1)COC1CCNCCCS1 + [H],502
C-C,[C]#CCOC1CCNCCCS1 + [c]1ccc[nH]1,618

CC(=O)OC1CCCC1C(F)(F)F:

bond,radicals formed,enthalpy of homolysis (kJ/mol)
C-O,CC([O])=O + FC(F)(F)C1[CH]CCC1,367
C-C,[CH3] + O=[C]OC1CCCC1C(F)(F)F,395
C-H,CC(=O)OC1C[CH]CC1C(F)(F)F + [H],410
C-H,CC(=O)OC1CC[CH]C1C(F)(F)F + [H],411
C-H,CC(=O)OC1[CH]CCC1C(F)(F)F + [H],412
C-H,[CH2]C(=O)OC1CCCC1C(F)(F)F + [H],412
C-H,CC(=O)O[C]1CCCC1C(F)(F)F + [H],413
C-C,CC(=O)OC1[CH]CCC1 + F[C](F)F,414
C-H,CC(=O)OC1CCC[C]1C(F)(F)F + [H],414
C-O,C[C]=O + [O]C1CCCC1C(F)(F)F,420
C-F,CC(=O)OC1CCCC1[C](F)F + [F],535

C#CCC(O)(O)C[SiH3]:

bond,radicals formed,enthalpy of homolysis (kJ/mol)
C-C,C#C[CH2] + O[C](O)C[SiH3],330
C-C,C#CC[C](O)O + [CH2][SiH3],361
C-Si,C#CCC([CH2])(O)O + [SiH3],368
C-H,C#C[CH]C(O)(O)C[SiH3] + [H],382
Si-H,C#CCC(O)(O)C[SiH2] + [H],389
C-H,C#CCC(O)(O)[CH][SiH3] + [H],414
C-O,C#CC[C](O)C[SiH3] + [OH],416
O-H,C#CCC([O])(O)C[SiH3] + [H],451
C-C,[C]#C + [CH2]C(O)(O)C[SiH3],530
C-H,[C]#CCC(O)(O)C[SiH3] + [H],557

CCCS(=O)(=O)NCOC:

bond,radicals formed,enthalpy of homolysis (kJ/mol)
N-S,CCC[S](=O)=O + COC[NH],314
C-S,[CH2]CC + COCN[S](=O)=O,315
C-O,CCCS(=O)(=O)NC[O] + [CH3],350
C-O,[CH2]NS(=O)(=O)CCC + C[O],354
C-N,CCCS([NH])(=O)=O + [CH2]OC,371
C-C,[CH3] + [CH2]CS(=O)(=O)NCOC,375
C-C,[CH2]C + [CH2]S(=O)(=O)NCOC,384
C-H,CCCS(=O)(=O)N[CH]OC + [H],399
C-H,[CH2]OCNS(=O)(=O)CCC + [H],404
C-H,C[CH]CS(=O)(=O)NCOC + [H],409
C-H,CC[CH]S(=O)(=O)NCOC + [H],419
C-H,[CH2]CCS(=O)(=O)NCOC + [H],425
N-H,CCCS(=O)(=O)[N]COC + [H],428